# Geometry and vibrations, computed (isolated molecules, Å, at the energy minimum)

## CO[C@H]1O[C@H](SCn2cnc(O)c2[N+](=O)[O-])S[C@@H]2CCCC[C@H]12, C13H19N3O5S2

Vibrational wavenumbers, cm⁻¹: 27, 31, 45, 55, 74, 85, 107, 116, 130, 141, 153, 169, 188, 220, 243, 246, 263, 278, 289, 312, 330, 358, 372, 392, 409, 423, 466, 479, 488, 525, 572, 588, 598, 627, 656, 662, 694, 706, 725, 728, 737, 770, 778, 789, 808, 844, 856, 866, 888, 914, 921, 931, 969, 990, 1000, 1062, 1068, 1081, 1092, 1095, 1111, 1134, 1145, 1162, 1178, 1186, 1188, 1220, 1228, 1240, 1251, 1257, 1284, 1307, 1308, 1319, 1324, 1339, 1348, 1361, 1370, 1371, 1391, 1395, 1398, 1402, 1405, 1429, 1432, 1449, 1481, 1484, 1488, 1490, 1496, 1506, 1512, 1517, 1535, 1585, 1621, 3018, 3020, 3026, 3028, 3031, 3039, 3063, 3076, 3080, 3082, 3082, 3087, 3096, 3106, 3114, 3152, 3180, 3255, 3602
Zero-point energy: 210.5 kcal/mol
Entropy at 298.15 K (vibrations below 60 cm^-1 counted as 60): 634.0 J/(mol K)
Rotational constants (GHz): 0.418, 0.167, 0.150

42
CO[C@H]1O[C@H](SCn2cnc(O)c2[N+](=O)[O-])S[C@@H]2CCCC[C@H]12
C -1.3001 -0.8169 -2.0447
O -0.5142 0.3100 -1.6752
C 0.2767 0.1582 -0.5510
O -0.5791 -0.0922 0.5719
C -0.0291 0.2857 1.7949
S 0.0604 2.0871 2.0437
C -1.7001 2.4755 2.2089
N -2.4539 2.4311 0.9674
C -2.4447 3.3932 0.0214
N -3.0867 3.0704 -1.0889
C -3.5236 1.8143 -0.8761
O -4.2198 1.1478 -1.7819
C -3.1515 1.3816 0.3896
N -3.4528 0.1570 0.9652
O -3.1350 -0.0783 2.1280
O -4.0544 -0.6561 0.2388
S 1.6945 -0.2983 2.0117
C 1.5836 -1.5834 0.7207
C 2.8197 -2.4783 0.7473
C 4.0623 -1.8073 0.1756
C 3.7904 -1.3077 -1.2380
C 2.6293 -0.3229 -1.2325
C 1.3559 -0.9306 -0.6462
H -1.8359 -1.2267 -1.1885
H -0.6928 -1.5973 -2.5051
H -2.0151 -0.4496 -2.7744
H 0.7487 1.1316 -0.4035
H -0.6795 -0.1399 2.5546
H -1.7373 3.4973 2.5800
H -2.1705 1.8118 2.9242
H -1.9427 4.3319 0.1867
H -4.4032 0.2796 -1.3811
H 0.7116 -2.1825 0.9799
H 2.9932 -2.8293 1.7653
H 2.5883 -3.3596 0.1412
H 4.3554 -0.9646 0.8076
H 4.8923 -2.5145 0.1814
H 3.5521 -2.1588 -1.8835
H 4.6796 -0.8327 -1.6536
H 2.4156 0.0409 -2.2389
H 2.9083 0.5462 -0.6296
H 1.0042 -1.7235 -1.3131

## CO[C@H]1O[C@@H](SCn2cnc(O)c2[N+](=O)[O-])S[C@H]2CCCC[C@H]12, C13H19N3O5S2

Vibrational wavenumbers, cm⁻¹: 20, 33, 44, 69, 73, 85, 106, 118, 130, 147, 165, 179, 190, 203, 229, 234, 266, 286, 313, 324, 328, 332, 366, 376, 383, 416, 437, 458, 488, 507, 530, 578, 582, 609, 628, 662, 694, 725, 733, 741, 768, 775, 803, 822, 833, 843, 862, 863, 885, 921, 927, 964, 974, 1024, 1030, 1067, 1073, 1082, 1097, 1106, 1120, 1141, 1151, 1159, 1184, 1198, 1200, 1223, 1230, 1237, 1246, 1265, 1271, 1298, 1307, 1312, 1318, 1320, 1336, 1370, 1374, 1376, 1379, 1388, 1390, 1392, 1406, 1423, 1427, 1466, 1482, 1484, 1490, 1492, 1496, 1497, 1508, 1518, 1536, 1586, 1624, 2903, 2999, 3004, 3008, 3016, 3022, 3027, 3030, 3042, 3080, 3082, 3087, 3095, 3099, 3109, 3159, 3161, 3263, 3606
Zero-point energy: 210.0 kcal/mol
Entropy at 298.15 K (vibrations below 60 cm^-1 counted as 60): 633.8 J/(mol K)
Rotational constants (GHz): 0.395, 0.177, 0.151

42
CO[C@H]1O[C@@H](SCn2cnc(O)c2[N+](=O)[O-])S[C@H]2CCCC[C@H]12
C 1.0263 2.3783 1.8173
O 0.0187 1.9237 0.9254
C 0.5088 1.2113 -0.1432
O 1.1394 0.0417 0.3816
C 1.8464 -0.7007 -0.5687
S 2.8362 -1.9387 0.2774
C 1.5615 -3.0497 0.9258
N 0.5811 -2.4086 1.7760
C -0.6826 -2.1189 1.3977
N -1.3117 -1.2802 2.2022
C -0.3970 -0.9603 3.1409
O -0.6670 -0.1345 4.1376
C 0.7900 -1.6378 2.9063
N 1.9179 -1.6538 3.7140
O 1.9234 -0.8419 4.6596
O 2.8266 -2.4434 3.4806
S 0.7555 -1.4505 -1.8106
C -0.1300 0.0682 -2.2789
C -1.2762 -0.3189 -3.2065
C -2.0347 0.9214 -3.6682
C -2.5289 1.7325 -2.4764
C -1.3813 2.0989 -1.5423
C -0.6373 0.8506 -1.0678
H 0.5319 3.0252 2.5344
H 1.4979 1.5448 2.3358
H 1.7893 2.9450 1.2765
H 1.2818 1.7897 -0.6825
H 2.5779 -0.0690 -1.0864
H 1.0125 -3.5234 0.1166
H 2.1184 -3.7947 1.4864
H -1.0967 -2.5335 0.4945
H 0.1543 -0.0752 4.6572
H 0.5765 0.6966 -2.8333
H -1.9538 -0.9851 -2.6648
H -0.8874 -0.8755 -4.0608
H -1.3727 1.5409 -4.2799
H -2.8700 0.6259 -4.3038
H -3.0359 2.6356 -2.8173
H -3.2654 1.1450 -1.9208
H -1.7467 2.6449 -0.6748
H -0.6791 2.7571 -2.0662
H -1.3182 0.2170 -0.4904

## CN(C)C1(C(=O)c2cc(/N=C/c3nncs3)on2)CCC1, C13H15N5O2S

Vibrational wavenumbers, cm⁻¹: 19, 23, 43, 54, 63, 75, 105, 109, 138, 155, 178, 209, 215, 229, 230, 259, 267, 305, 330, 373, 385, 401, 429, 478, 481, 500, 544, 566, 632, 633, 633, 703, 706, 726, 744, 759, 781, 794, 810, 829, 837, 848, 920, 921, 966, 974, 983, 986, 1003, 1006, 1036, 1041, 1056, 1080, 1097, 1123, 1131, 1156, 1189, 1208, 1250, 1255, 1256, 1263, 1267, 1284, 1285, 1292, 1298, 1337, 1358, 1423, 1442, 1459, 1463, 1465, 1470, 1472, 1488, 1496, 1499, 1502, 1522, 1537, 1637, 1653, 1729, 3008, 3012, 3078, 3081, 3088, 3089, 3094, 3121, 3123, 3130, 3141, 3152, 3161, 3245, 3301
Zero-point energy: 174.0 kcal/mol
Entropy at 298.15 K (vibrations below 60 cm^-1 counted as 60): 607.1 J/(mol K)
Rotational constants (GHz): 1.013, 0.095, 0.089

36
CN(C)C1(C(=O)c2cc(/N=C/c3nncs3)on2)CCC1
C 0.9367 -2.2445 3.7408
N 0.6635 -0.8167 3.6665
C 1.8484 -0.0484 4.0191
C -0.0087 -0.3822 2.4584
C 0.8215 -0.5557 1.1929
O 1.9395 -1.0291 1.1991
C 0.2876 -0.1340 -0.1449
C 1.0141 -0.2008 -1.3619
C 0.1389 0.2785 -2.2811
N 0.2988 0.4508 -3.6357
C -0.6874 0.8892 -4.3272
C -0.5260 1.0856 -5.7562
N -1.5042 1.5181 -6.5076
N -1.1421 1.6355 -7.8154
C 0.1000 1.2871 -8.0047
S 0.9419 0.7816 -6.6015
O -1.0299 0.6117 -1.6778
N -0.9217 0.3472 -0.3240
C -0.6328 1.0418 2.6266
C -2.0536 0.4418 2.5984
C -1.4582 -0.9614 2.3622
H 1.7732 -2.5554 3.1080
H 1.1721 -2.4971 4.7747
H 0.0540 -2.8113 3.4518
H 1.6456 1.0169 3.9274
H 2.7167 -0.2909 3.3992
H 2.0974 -0.2536 5.0601
H 2.0176 -0.5479 -1.5164
H -1.6655 1.1353 -3.9199
H 0.5641 1.3162 -8.9771
H -0.4201 1.7335 1.8158
H -0.3489 1.4927 3.5726
H -2.5920 0.5401 3.5370
H -2.6736 0.8044 1.7848
H -1.6546 -1.6775 3.1542
H -1.7122 -1.4016 1.4019